Proton affinities (calculated, isolated molecules, 298.15 K, ±2 kJ/mol)

CC(C)n1ccnn1:

{"ion_formed": "CC(C)n1cc[nH+]n1", "atom": "N", "proton_affinity_kj_per_mol": 934}
{"ion_formed": "CC(C)n1ccn[nH+]1", "atom": "N", "proton_affinity_kj_per_mol": 885}

CC(C)n1cnc(C(F)(F)F)c1:

{"ion_formed": "CC(C)n1c[nH+]c(C(F)(F)F)c1", "atom": "N", "proton_affinity_kj_per_mol": 929}

CC(C)n1cncc1NCc1ccc(N(N)B(O)O)cc1:

{"ion_formed": "CC(C)n1c[nH+]cc1NCc1ccc(N(N)B(O)O)cc1", "atom": "N", "proton_affinity_kj_per_mol": 1014}
{"ion_formed": "CC(C)n1cncc1[NH2+]Cc1ccc(N(N)B(O)O)cc1", "atom": "N", "proton_affinity_kj_per_mol": 926}
{"ion_formed": "CC(C)n1cncc1NCc1ccc(N([NH3+])B(O)O)cc1", "atom": "N", "proton_affinity_kj_per_mol": 910}
{"ion_formed": "CC(C)n1cncc1NCc1ccc([NH+](N)B(O)O)cc1", "atom": "N", "proton_affinity_kj_per_mol": 889}
{"ion_formed": "CC(C)n1cncc1NCc1ccc(N(N)B(O)[OH2+])cc1", "atom": "O", "proton_affinity_kj_per_mol": 790}